Calculated geometry and vibrations (isolated molecules, Å, at the energy minimum):

**O=C1N[C@@H]([SiH3])[C@@H]1Cc1ccccc1, C10H13NOSi**

26
C10H13NOSi
C -0.968 -0.449 -1.884
H 1.997 -0.450 3.349
H 1.616 -2.882 3.067
C 1.212 -0.806 2.696
C -1.454 0.662 0.415
H 0.575 1.168 2.148
C 0.411 0.106 2.016
H -1.414 1.632 0.915
H 1.020 -0.806 -2.661
C -0.611 -0.329 1.172
H -0.194 -3.674 1.578
H 0.006 2.727 -3.428
H 0.957 3.697 -1.430
N 0.348 -0.237 -2.173
H -2.497 0.340 0.420
Si 0.975 2.528 -2.333
C -1.037 0.838 -1.042
C 0.482 0.994 -1.368
H 1.102 0.838 -0.482
H -1.605 -2.053 0.367
C -0.818 -1.702 1.023
O -1.747 -1.317 -2.183
H 2.330 2.371 -2.897
C -0.020 -2.615 1.701
C 0.998 -2.170 2.538
H -1.665 1.588 -1.526

Frequencies (harmonic, cm-1): 32, 56, 64, 90, 119, 146, 190, 193, 261, 326, 345, 413, 438, 488, 497, 547, 589, 628, 640, 700, 717, 739, 770, 795, 804, 864, 893, 930, 934, 951, 958, 963, 987, 992, 1008, 1013, 1019, 1051, 1100, 1105, 1157, 1172, 1184, 1203, 1224, 1238, 1256, 1294, 1317, 1338, 1367, 1372, 1390, 1485, 1489, 1534, 1632, 1655, 1841, 2248, 2253, 2260, 3042, 3048, 3071, 3090, 3163, 3181, 3188, 3197, 3208, 3618
Zero-point energy: 5.583 eV
Entropy at 298.15 K (vibrations below 60 cm^-1 counted as 60): 473.0 J/(mol K)
Rotational constants (GHz): 1.145, 0.477, 0.400

**O=C1N[C@@H]([SiH3])[C@@H]1OC(F)(F)F, C4H6F3NO2Si**

17
C4H6F3NO2Si
H 1.931 -2.032 0.894
H -0.673 -1.076 0.995
C 0.230 -0.521 0.736
C 0.191 -0.107 -0.765
H 1.122 0.169 3.239
H 1.743 1.638 1.429
F -2.286 0.858 -0.200
C 1.300 -1.161 -0.984
F -2.995 0.085 -2.086
Si 0.659 0.814 1.996
H -0.529 1.641 2.268
O 1.899 -1.580 -1.932
F -1.532 1.664 -2.038
O -0.989 -0.421 -1.478
C -1.933 0.534 -1.453
H 0.516 0.911 -0.978
N 1.347 -1.412 0.358

Frequencies (harmonic, cm-1): 31, 58, 75, 101, 125, 191, 214, 234, 293, 375, 441, 472, 514, 551, 586, 633, 643, 673, 729, 748, 837, 913, 931, 946, 960, 962, 987, 1029, 1137, 1192, 1195, 1215, 1240, 1266, 1303, 1322, 1370, 1406, 1874, 2257, 2263, 2276, 3064, 3099, 3627
Zero-point energy: 2.874 eV
Entropy at 298.15 K (vibrations below 60 cm^-1 counted as 60): 446.1 J/(mol K)
Rotational constants (GHz): 1.250, 0.711, 0.514

**O=C1N[C@@H]([SiH3])[C@H]1[N+](=O)[O-], C3H6N2O3Si**

15
C3H6N2O3Si
H -1.190 -1.093 1.019
H -2.303 0.686 -1.314
O 1.410 -1.203 -2.388
N 0.798 -0.476 -1.631
H 0.581 -2.063 -0.307
C -0.543 -0.327 0.586
C 1.569 -0.364 0.773
O 0.396 0.651 -1.893
Si -1.615 1.095 -0.080
H -0.853 2.342 -0.215
N 0.528 0.076 1.530
O 2.759 -0.301 0.857
H -2.631 1.285 0.980
C 0.571 -0.981 -0.257
H 0.523 0.673 2.340

Frequencies (harmonic, cm-1): 35, 62, 140, 150, 232, 265, 333, 379, 463, 473, 547, 591, 648, 700, 737, 819, 824, 924, 938, 940, 961, 986, 1002, 1071, 1164, 1196, 1254, 1296, 1326, 1373, 1409, 1614, 1878, 2229, 2280, 2304, 3046, 3168, 3621
Zero-point energy: 2.689 eV
Entropy at 298.15 K (vibrations below 60 cm^-1 counted as 60): 398.0 J/(mol K)
Rotational constants (GHz): 1.791, 1.382, 0.899

**O=C1N[C@@H]([SiH3])[C@@H]1c1ccc([N+](=O)[O-])cc1, C9H10N2O3Si**

25
C9H10N2O3Si
C 1.140 1.363 1.714
H 1.017 2.247 2.319
H 1.680 -1.810 -0.441
O 0.191 -2.387 -2.357
Si -3.627 0.007 -0.969
O 4.558 0.708 2.394
H -4.403 0.650 -2.046
C 0.281 -0.316 0.198
H -0.876 1.305 1.011
C -1.790 0.081 -1.371
H -1.397 1.100 -1.358
C 2.373 0.732 1.661
H 3.568 -0.862 0.890
N 3.487 1.293 2.436
C 1.534 -0.929 0.168
H -3.873 0.710 0.306
H -1.415 -1.617 0.025
C -0.860 -0.898 -0.582
C 2.591 -0.406 0.902
O 3.273 2.313 3.077
H -4.012 -1.412 -0.851
C -0.526 -1.507 -1.962
N -1.386 -0.652 -2.586
H -1.624 -0.540 -3.557
C 0.094 0.827 0.977

Frequencies (harmonic, cm-1): 24, 45, 55, 63, 93, 133, 148, 171, 224, 254, 292, 334, 344, 416, 425, 486, 513, 530, 541, 606, 634, 651, 696, 727, 741, 759, 822, 847, 859, 870, 913, 933, 942, 960, 962, 986, 995, 1009, 1034, 1038, 1123, 1134, 1155, 1188, 1202, 1226, 1236, 1299, 1321, 1341, 1344, 1380, 1387, 1438, 1537, 1584, 1650, 1652, 1848, 2251, 2259, 2265, 3044, 3056, 3181, 3203, 3235, 3235, 3621
Zero-point energy: 4.864 eV
Entropy at 298.15 K (vibrations below 60 cm^-1 counted as 60): 504.8 J/(mol K)
Rotational constants (GHz): 1.208, 0.253, 0.216